## Enthalpies of isomers (computed, gas phase, 298.15 K, from a machine-learned potential, ±1 kJ/mol)

### C11H22ClNOSi

isomer	relative enthalpy (kJ/mol)
C[Si](C)(C)[C@H]1CCC[C@@H](Cl)C[C@H]1/C=N/O	3.5
C[Si](C)(C)[C@H]1CCC[C@H](Cl)C[C@H]1/C=N\O	0.4
C[Si](C)(C)[C@H]1CCC[C@H](Cl)C[C@@H]1/C=N\O	0.0
C[Si](C)(C)[C@H]1CCC[C@H](Cl)C[C@@H]1/C=N/O	1.7

### C12H16ClN5OSSi

isomer	relative enthalpy (kJ/mol)
C#C[C@H](c1[nH]ccc1[Si](C)(C)C)[C@@](O)(Cl)Sc1nnn[nH]1	9.1
C#C[C@H](c1[nH]ccc1[Si](C)(C)C)[C@](O)(Cl)Sc1nnn[nH]1	0.0

### C5H7NOS

isomer	relative enthalpy (kJ/mol)
CC#C/C(CS)=N\O	0.0
CC#C/C(CS)=N/O	2.8